## Computed conformers (isolated molecules, atoms numbered as in the SMILES, hydrogens last, ±0.4 kJ/mol)

### CO[C@H](c1ccccc1)c1ccc(N)cc1

| conformer | shape | ΔE (kJ/mol) |
| --- | --- | --- |
| 1 | C1-O2-C3-C4 -172°; O2-C3-C4-C5 -9°; O2-C3-C10-C11 61°; C12-C13-N14-H28 156° | 0.0 |
| 2 | C1-O2-C3-C4 -172°; O2-C3-C4-C5 -4°; O2-C3-C10-C11 -117°; C12-C13-N14-H28 156° | 0.2 |
| 3 | C1-O2-C3-C4 -67°; O2-C3-C4-C5 126°; O2-C3-C10-C11 -23°; C12-C13-N14-H28 -155° | 1.5 |
| 4 | C1-O2-C3-C4 -66°; O2-C3-C4-C5 128°; O2-C3-C10-C11 -163°; C12-C13-N14-H28 28° | 2.1 |
| 5 | C1-O2-C3-C4 75°; O2-C3-C4-C5 -168°; O2-C3-C10-C11 -86°; C12-C13-N14-H28 -156° | 9.2 |

### CO[C@H](c1ccccc1)c1ccco1

| conformer | shape | ΔE (kJ/mol) |
| --- | --- | --- |
| 1 | C1-O2-C3-C4 -71°; O2-C3-C4-C5 -37°; O2-C3-C10-C11 114° | 0.0 |
| 2 | C1-O2-C3-C4 -67°; O2-C3-C4-C5 -43°; O2-C3-C10-C11 -115° | 4.0 |
| 3 | C1-O2-C3-C4 -166°; O2-C3-C4-C5 -18°; O2-C3-C10-C11 35° | 4.5 |
| 4 | C1-O2-C3-C4 71°; O2-C3-C4-C5 -157°; O2-C3-C10-C11 -100° | 8.1 |

### COC[C@H](CO)c1ccccc1

| conformer | shape | ΔE (kJ/mol) |
| --- | --- | --- |
| 1 | C1-O2-C3-C4 179°; O2-C3-C4-C5 -57°; C3-C4-C5-O6 73°; C4-C5-O6-H21 -48°; C3-C4-C7-C8 68°; hydrogen bond O6-H···O2 1.97 Å | 0.0 |
| 2 | C1-O2-C3-C4 -78°; O2-C3-C4-C5 -57°; C3-C4-C5-O6 67°; C4-C5-O6-H21 -53°; C3-C4-C7-C8 -118°; hydrogen bond O6-H···O2 1.99 Å | 3.7 |
| 3 | C1-O2-C3-C4 -179°; O2-C3-C4-C5 -61°; C3-C4-C5-O6 177°; C4-C5-O6-H21 57°; C3-C4-C7-C8 -118° | 4.6 |
| 4 | C1-O2-C3-C4 177°; O2-C3-C4-C5 53°; C3-C4-C5-O6 171°; C4-C5-O6-H21 59°; C3-C4-C7-C8 -125° | 6.1 |
| 5 | C1-O2-C3-C4 -177°; O2-C3-C4-C5 -171°; C3-C4-C5-O6 178°; C4-C5-O6-H21 55°; C3-C4-C7-C8 64° | 8.1 |

### COC[C@H](F)c1ccccc1

| conformer | shape | ΔE (kJ/mol) |
| --- | --- | --- |
| 1 | C1-O2-C3-C4 175°; O2-C3-C4-F5 -68°; C3-C4-C6-C7 95° | 0.0 |
| 2 | C1-O2-C3-C4 -178°; O2-C3-C4-F5 -172°; C3-C4-C6-C7 91° | 0.8 |
| 3 | C1-O2-C3-C4 180°; O2-C3-C4-F5 68°; C3-C4-C6-C7 -88° | 3.6 |
| 4 | C1-O2-C3-C4 -77°; O2-C3-C4-F5 -62°; C3-C4-C6-C7 -87° | 4.4 |

### COC[C@H](OC)c1ccccc1

| conformer | shape | ΔE (kJ/mol) |
| --- | --- | --- |
| 1 | C1-O2-C3-C4 -175°; O2-C3-C4-O5 -172°; C3-C4-O5-C6 168°; C3-C4-C7-C8 83° | 0.0 |
| 2 | C1-O2-C3-C4 174°; O2-C3-C4-O5 -71°; C3-C4-O5-C6 166°; C3-C4-C7-C8 -97° | 0.9 |
| 3 | C1-O2-C3-C4 92°; O2-C3-C4-O5 -68°; C3-C4-O5-C6 168°; C3-C4-C7-C8 81° | 1.1 |
| 4 | C1-O2-C3-C4 180°; O2-C3-C4-O5 67°; C3-C4-O5-C6 169°; C3-C4-C7-C8 -101° | 4.9 |
| 5 | C1-O2-C3-C4 -84°; O2-C3-C4-O5 71°; C3-C4-O5-C6 169°; C3-C4-C7-C8 -99° | 5.3 |

### COC[C@H](S)c1ccccc1

| conformer | shape | ΔE (kJ/mol) |
| --- | --- | --- |
| 1 | C1-O2-C3-C4 178°; O2-C3-C4-S5 -63°; C3-C4-S5-H18 50°; C3-C4-C6-C7 -112° | 0.0 |
| 2 | C1-O2-C3-C4 -69°; O2-C3-C4-S5 -55°; C3-C4-S5-H18 37°; C3-C4-C6-C7 -109° | 3.6 |
| 3 | C1-O2-C3-C4 -175°; O2-C3-C4-S5 -174°; C3-C4-S5-H18 58°; C3-C4-C6-C7 -114° | 5.5 |
| 4 | C1-O2-C3-C4 180°; O2-C3-C4-S5 63°; C3-C4-S5-H18 -47°; C3-C4-C6-C7 -104° | 6.3 |
| 5 | C1-O2-C3-C4 -178°; O2-C3-C4-S5 -175°; C3-C4-S5-H18 -79°; C3-C4-C6-C7 40° | 6.8 |